## Geometry, computed (gas phase, Å, at the energy minimum)

### O[C@H](c1ccccc1)[C@H]1CCC[C@@H]2CCCCS[C@H]2CC1, C19H28OS

49
O[C@H](c1ccccc1)[C@H]1CCC[C@@H]2CCCCS[C@H]2CC1 C19H28OS
O 3.104 3.238 0.367
C 2.054 2.444 0.908
C 2.575 1.161 1.515
C 3.739 0.557 1.042
C 4.176 -0.651 1.578
C 3.454 -1.269 2.592
C 2.300 -0.665 3.082
C 1.871 0.546 2.552
C 1.039 2.241 -0.227
C 1.594 1.394 -1.384
C 1.392 -0.129 -1.327
C 0.086 -0.714 -1.903
C -1.082 -0.970 -0.928
C -1.811 -2.241 -1.382
C -3.004 -2.737 -0.563
C -4.275 -1.901 -0.721
C -4.470 -0.814 0.330
S -2.980 0.110 0.793
C -2.047 0.225 -0.774
C -1.351 1.583 -0.781
C -0.284 1.717 0.314
H 3.772 3.347 1.047
H 1.541 3.006 1.698
H 4.297 1.031 0.247
H 5.078 -1.110 1.199
H 3.792 -2.208 3.007
H 1.740 -1.130 3.881
H 0.980 1.019 2.945
H 0.873 3.251 -0.615
H 1.173 1.756 -2.325
H 2.662 1.605 -1.453
H 1.531 -0.500 -0.309
H 2.209 -0.565 -1.906
H 0.348 -1.686 -2.327
H -0.255 -0.113 -2.752
H -0.654 -1.175 0.058
H -2.140 -2.097 -2.418
H -1.067 -3.040 -1.411
H -2.731 -2.807 0.493
H -3.218 -3.754 -0.898
H -5.154 -2.547 -0.675
H -4.286 -1.453 -1.717
H -5.243 -0.117 0.010
H -4.797 -1.260 1.270
H -2.774 0.212 -1.590
H -0.895 1.724 -1.761
H -2.105 2.361 -0.674
H -0.116 0.747 0.784
H -0.643 2.376 1.108

Rotational constants (GHz): 0.483, 0.173, 0.162

### c1cc2nc3c(cc2o1)CCC3, C10H9NO

21
c1cc2nc3c(cc2o1)CCC3 C10H9NO
C 0.084 -0.571 -3.750
C 0.521 0.572 -3.179
C 0.296 0.408 -1.767
N 0.549 1.234 -0.740
C 0.214 0.737 0.444
C -0.359 -0.530 0.673
C -0.623 -1.380 -0.387
C -0.273 -0.862 -1.622
O -0.405 -1.467 -2.834
C -0.614 -0.720 2.144
C 0.288 0.351 2.789
C 0.379 1.475 1.746
H 0.047 -0.902 -4.772
H 0.946 1.422 -3.681
H -1.060 -2.362 -0.270
H -1.666 -0.524 2.368
H -0.389 -1.727 2.491
H -0.088 0.692 3.751
H 1.281 -0.071 2.947
H 1.311 2.035 1.785
H -0.440 2.189 1.863

Rotational constants (GHz): 2.794, 0.678, 0.554

### C[C@H](OC(=O)c1ccccc1)c1nccnc1Cl, C13H11ClN2O2

29
C[C@H](OC(=O)c1ccccc1)c1nccnc1Cl C13H11ClN2O2
C 1.895 -2.432 -0.625
C 1.480 -1.266 0.247
O 0.078 -1.083 0.039
C -0.500 -0.187 0.860
O 0.100 0.384 1.738
C -1.942 0.003 0.566
C -2.671 0.840 1.409
C -4.022 1.053 1.173
C -4.645 0.434 0.093
C -3.916 -0.398 -0.751
C -2.564 -0.617 -0.517
C 2.236 -0.010 -0.119
N 1.692 0.810 -1.009
C 2.376 1.909 -1.333
C 3.609 2.193 -0.773
N 4.180 1.368 0.112
C 3.496 0.288 0.420
Cl 4.230 -0.797 1.550
H 2.958 -2.629 -0.498
H 1.336 -3.323 -0.347
H 1.699 -2.201 -1.671
H 1.653 -1.482 1.300
H -2.164 1.311 2.239
H -4.589 1.700 1.828
H -5.697 0.601 -0.091
H -4.400 -0.874 -1.591
H -1.989 -1.257 -1.167
H 1.921 2.575 -2.053
H 4.157 3.088 -1.030

Rotational constants (GHz): 0.845, 0.201, 0.191

### CS(=O)(=O)/C=C/OCCC#N, C6H9NO3S

20
CS(=O)(=O)/C=C/OCCC#N C6H9NO3S
C -2.022 0.435 2.866
S -0.337 -0.075 2.724
O 0.465 0.899 3.401
O -0.268 -1.460 3.092
C -0.001 0.057 1.018
C 0.193 -1.071 0.325
O 0.529 -1.176 -0.968
C 0.710 0.044 -1.672
C 1.119 -0.340 -3.084
C 1.318 0.858 -3.897
N 1.464 1.827 -4.509
H -2.652 -0.259 2.319
H -2.119 1.448 2.485
H -2.253 0.410 3.929
H 0.102 1.060 0.633
H 0.097 -2.036 0.802
H 1.487 0.641 -1.190
H -0.221 0.613 -1.677
H 2.042 -0.916 -3.059
H 0.347 -0.959 -3.539

Rotational constants (GHz): 2.570, 0.333, 0.317

### C/N=C(/CCl)Cc1ccc([N+](=O)[O-])cc1, C10H11ClN2O2

26
C/N=C(/CCl)Cc1ccc([N+](=O)[O-])cc1 C10H11ClN2O2
C -0.204 2.288 -2.816
N 0.424 0.985 -2.849
C 0.986 0.473 -1.830
C 1.526 -0.920 -2.019
Cl 3.274 -1.003 -1.633
C 1.135 1.056 -0.439
C 0.311 0.278 0.555
C 0.909 -0.632 1.426
C 0.144 -1.366 2.324
C -1.227 -1.175 2.333
N -2.044 -1.944 3.280
O -3.251 -1.756 3.268
O -1.466 -2.724 4.022
C -1.856 -0.281 1.479
C -1.076 0.441 0.589
H -1.251 2.163 -3.090
H -0.153 2.819 -1.865
H 0.255 2.904 -3.587
H 1.036 -1.627 -1.354
H 1.401 -1.217 -3.052
H 0.845 2.102 -0.423
H 2.187 1.002 -0.161
H 1.982 -0.768 1.401
H 0.590 -2.072 3.006
H -2.927 -0.165 1.523
H -1.549 1.140 -0.088

Rotational constants (GHz): 0.955, 0.263, 0.220

### C/N=C(\CCl)Cc1ccc([N+](=O)[O-])cc1, C10H11ClN2O2

26
C/N=C(\CCl)Cc1ccc([N+](=O)[O-])cc1 C10H11ClN2O2
C -3.716 -0.723 -1.025
N -2.559 -1.241 -0.307
C -1.879 -0.462 0.432
C -2.127 1.013 0.620
Cl -3.010 1.280 2.156
C -0.697 -1.021 1.184
C 0.601 -0.515 0.609
C 1.421 0.356 1.325
C 2.604 0.836 0.777
C 2.950 0.429 -0.500
N 4.198 0.930 -1.088
O 4.878 1.689 -0.413
O 4.480 0.560 -2.218
C 2.160 -0.437 -1.242
C 0.982 -0.903 -0.679
H -3.396 -0.259 -1.959
H -4.364 -1.558 -1.275
H -4.294 0.002 -0.449
H -1.188 1.553 0.702
H -2.726 1.444 -0.172
H -0.747 -2.106 1.117
H -0.771 -0.733 2.234
H 1.135 0.658 2.324
H 3.250 1.508 1.318
H 2.472 -0.728 -2.232
H 0.345 -1.574 -1.239

Rotational constants (GHz): 1.132, 0.230, 0.207